**Computed effects of one substituent (isolated molecules, 298.15 K, machine-learned potential, ±2 kJ/mol)**

**Bond dissociation enthalpy**

substituent,molecule,product,bond dissociation enthalpy (kJ/mol)
amino,NCOc1cccc(C2CC2)c1,NCOc1[c]ccc(C2CC2)c1 + [H],468
methylthio,CSCOc1cccc(C2CC2)c1,CSCOc1[c]ccc(C2CC2)c1 + [H],470
carboxy,O=C(O)COc1cccc(C2CC2)c1,O=C(O)COc1[c]ccc(C2CC2)c1 + [H],471
trifluoromethyl,FC(F)(F)COc1cccc(C2CC2)c1,FC(F)(F)COc1[c]ccc(C2CC2)c1 + [H],472
methyl,CCOc1cccc(C2CC2)c1,CCOc1[c]ccc(C2CC2)c1 + [H],472
ethyl,CCCOc1cccc(C2CC2)c1,CCCOc1[c]ccc(C2CC2)c1 + [H],473
isopropyl,CC(C)COc1cccc(C2CC2)c1,CC(C)COc1[c]ccc(C2CC2)c1 + [H],473
tert-butyl,CC(C)(C)COc1cccc(C2CC2)c1,CC(C)(C)COc1[c]ccc(C2CC2)c1 + [H],473
vinyl,C=CCOc1cccc(C2CC2)c1,C=CCOc1[c]ccc(C2CC2)c1 + [H],473
benzyl,c1ccc(CCOc2cccc(C3CC3)c2)cc1,[c]1ccc(C2CC2)cc1OCCc1ccccc1 + [H],473
hydroxymethyl,OCCOc1cccc(C2CC2)c1,OCCOc1[c]ccc(C2CC2)c1 + [H],473
bromo,BrCOc1cccc(C2CC2)c1,BrCOc1[c]ccc(C2CC2)c1 + [H],474
hydroxy,OCOc1cccc(C2CC2)c1,OCOc1[c]ccc(C2CC2)c1 + [H],474
acetyl,CC(=O)COc1cccc(C2CC2)c1,CC(=O)COc1[c]ccc(C2CC2)c1 + [H],474
chloro,ClCOc1cccc(C2CC2)c1,ClCOc1[c]ccc(C2CC2)c1 + [H],474
carbamoyl,NC(=O)COc1cccc(C2CC2)c1,NC(=O)COc1[c]ccc(C2CC2)c1 + [H],474
methoxy,COCOc1cccc(C2CC2)c1,COCOc1[c]ccc(C2CC2)c1 + [H],475
fluoro,FCOc1cccc(C2CC2)c1,FCOc1[c]ccc(C2CC2)c1 + [H],476
methylsulfonyl,CS(=O)(=O)COc1cccc(C2CC2)c1,CS(=O)(=O)COc1[c]ccc(C2CC2)c1 + [H],480
acetamido,CC(=O)NCOc1cccc(C2CC2)c1,CC(=O)NCOc1[c]ccc(C2CC2)c1 + [H],481

**Hydrolysis of the C(=O)-O bond with O**

substituent,molecule,product,reaction enthalpy (kJ/mol)
carbamoyl,NC(=O)CC(=O)OC(=O)CC(F)(F)F,NC(=O)CC(=O)O + O=C(O)CC(F)(F)F,-46
acetamido,CC(=O)NCC(=O)OC(=O)CC(F)(F)F,CC(=O)NCC(=O)O + O=C(O)CC(F)(F)F,-45
oxiranyl,O=C(CC1CO1)OC(=O)CC(F)(F)F,O=C(O)CC(F)(F)F + O=C(O)CC1CO1,-44
H,CC(=O)OC(=O)CC(F)(F)F,CC(=O)O + O=C(O)CC(F)(F)F,-43
2-oxopropyl,CC(=O)CCC(=O)OC(=O)CC(F)(F)F,CC(=O)CCC(=O)O + O=C(O)CC(F)(F)F,-40
4-chlorophenyl,O=C(Cc1ccc(Cl)cc1)OC(=O)CC(F)(F)F,O=C(O)CC(F)(F)F + O=C(O)Cc1ccc(Cl)cc1,-37

**Proton affinity**

substituent,molecule,product,proton affinity (kJ/mol)
H,COC(=O)OCC(C)(C)C,C[OH+]C(=O)OCC(C)(C)C,751
methylsulfonyl,CC(C)(C)COC(=O)OCS(C)(=O)=O,CC(C)(C)COC(=O)[OH+]CS(C)(=O)=O,753
fluoromethyl,CC(C)(C)COC(=O)OCCF,CC(C)(C)COC(=O)[OH+]CCF,757
formyl,CC(C)(C)COC(=O)OCC=O,CC(C)(C)COC(=O)[OH+]CC=O,767
phenoxy,CC(C)(C)COC(=O)OCOc1ccccc1,CC(C)(C)COC(=O)[OH+]COc1ccccc1,773
hydroxymethyl,CC(C)(C)COC(=O)OCCO,CC(C)(C)COC(=O)[OH+]CCO,787